**Geometry (calculated, gas phase, Å, at the energy minimum)**

Nc1nc(F)nc([C@@H](O)S(=O)(=O)N[C@@H]2Cc3n[nH]cc3CCO2)n1, C11H14FN7O4S:

Rotational constants (GHz): 0.327, 0.196, 0.153

38
Nc1nc(F)nc([C@@H](O)S(=O)(=O)N[C@@H]2Cc3n[nH]cc3CCO2)n1
H 0.099 0.062 1.086
H 1.923 -3.168 -0.435
C 1.464 2.325 1.589
N -0.446 -3.629 -0.895
H -2.973 2.782 0.070
N -0.776 -1.281 -0.860
C -0.756 2.476 0.222
S 1.608 -1.579 1.246
N -0.766 2.871 2.462
H -0.661 2.845 -1.876
C -1.764 -3.742 -1.145
N -2.001 2.977 1.951
H 1.925 -0.446 -1.203
C -0.022 -2.388 -0.759
O 2.103 -1.389 -1.378
O 1.988 1.223 -0.569
H -1.654 -5.760 -1.148
H 1.607 3.241 -0.845
C -2.049 2.744 0.621
H -3.243 -5.096 -1.428
H 1.597 2.195 -2.261
N -2.621 -2.713 -1.266
H -2.763 3.196 2.564
C 1.276 2.272 -1.225
H 1.662 2.179 2.649
H -0.525 1.145 -1.443
C 1.930 1.076 0.855
H 2.942 0.817 1.155
C -2.039 -1.553 -1.109
N 1.094 -0.036 1.243
O 2.997 -1.554 1.561
H 2.062 3.175 1.257
O 0.664 -2.329 2.009
N -2.258 -4.975 -1.296
C -0.000 2.574 1.414
F -2.831 -0.501 -1.212
C -0.237 2.154 -1.144
C 1.445 -2.189 -0.459

Nc1nc(F)nc([C@@H](O)S(=O)(=O)N[C@H]2Cc3n[nH]cc3CCO2)n1, C11H14FN7O4S:

Rotational constants (GHz): 0.371, 0.150, 0.123

38
Nc1nc(F)nc([C@@H](O)S(=O)(=O)N[C@H]2Cc3n[nH]cc3CCO2)n1
N -4.143 -1.811 0.649
H 3.755 -1.104 -0.737
C -1.733 -2.203 0.768
C 2.645 0.698 -0.945
H 1.777 -0.524 1.191
H -1.378 -2.716 1.666
H 0.813 -2.905 0.455
H -1.585 0.183 3.289
N -4.996 -0.865 1.070
O 2.662 -0.845 0.941
C -1.923 0.632 2.352
H 3.581 3.502 -4.006
N 2.313 3.149 -1.921
H -1.019 1.149 0.453
C 1.722 2.695 -0.847
O -0.057 -0.500 1.245
O 0.895 -0.996 -2.295
H 0.023 1.415 1.850
C -0.585 -1.359 0.234
F 0.913 3.544 -0.243
H -5.970 -0.959 0.855
H 4.315 1.924 -4.092
N 1.813 1.508 -0.284
H -0.901 -0.759 -0.621
N 3.789 2.614 -3.591
C -4.384 0.144 1.728
C 3.126 2.241 -2.491
H -4.931 0.985 2.117
C -2.950 -1.394 1.068
O 2.280 -2.979 -1.668
C 2.792 -0.708 -0.425
N 3.337 0.998 -2.029
H -2.272 1.639 2.588
C -0.725 0.750 1.427
N 0.461 -2.236 -0.215
H -1.995 -2.956 0.028
C -3.041 -0.160 1.756
S 1.576 -1.789 -1.321

Nc1nc(F)sc1CN(Cc1ccccc1)C(=O)O, C12H12FN3O2S:

Rotational constants (GHz): 0.396, 0.369, 0.222

31
Nc1nc(F)sc1CN(Cc1ccccc1)C(=O)O
C -1.812 -0.261 -0.989
H 1.588 0.072 2.406
H -2.417 1.677 2.877
N 2.767 2.278 -0.729
H -0.439 -3.282 -2.963
C 1.100 -0.266 1.491
N 2.405 2.525 1.596
O -0.188 1.805 2.740
C 2.234 1.782 0.446
F 2.960 1.635 -2.906
C -0.850 0.875 2.310
H 1.614 2.478 2.224
H -0.326 -3.262 -0.494
H -2.157 -1.216 1.639
S 1.734 -0.020 -1.278
H -2.189 0.588 -0.433
C -1.875 -0.270 -2.375
C -1.167 -1.312 1.204
C -1.381 -1.358 -3.091
C 2.569 1.423 -1.662
H -2.306 0.571 -2.899
C -0.763 -2.423 -1.022
H 1.351 -1.317 1.350
H 2.702 3.465 1.397
C 1.633 0.553 0.363
H -0.734 -2.248 1.561
O -2.200 0.861 2.413
C -0.828 -2.436 -2.413
N -0.348 -0.217 1.708
C -1.251 -1.338 -0.302
H -1.425 -1.361 -4.170